Electron affinities of radicals, calculated (isolated molecules, 298.15 K, machine-learned potential, ±2 kJ/mol)

radical: anion | electron affinity (kJ/mol)
C=CCO[CH]S(C)(=O)=O: C=CCO[CH-]S(C)(=O)=O | 181.6
COC(=O)[CH]C=Cc1cccc(C)c1: COC(=O)[CH-]C=Cc1cccc(C)c1 | 183.6
[CH2]S(=O)(=O)COCC=C: C=CCOCS([CH2-])(=O)=O | 227.2